**Isomers of C13H19N5O2S (computed, isolated molecules, 298.15 K, ±0.013 eV)**

{"isomer": "NCOC[C@]12C[C@H](/N=N/c3cnccn3)CC[C@H]1COS2", "relative_enthalpy_ev": 0.000}
{"isomer": "NCOC[C@]12C[C@H](/N=N/c3cnccn3)CC[C@@H]1COS2", "relative_enthalpy_ev": 0.191}
{"isomer": "NCOC[C@]12C[C@@H](/N=N/c3cnccn3)CC[C@@H]1COS2", "relative_enthalpy_ev": 0.202}